Calculated reaction enthalpies from bond strengths (isolated molecules, 298.15 K, bond dissociation enthalpies in kJ/mol, from a machine-learned potential, ±2 kJ/mol):

C=C(C)CC(O)=NC + hydrogen peroxide (OO) → C=C(C)CC(O)=NO + methanol (CO)
Broken: N-C in C=C(C)CC(O)=NC 334.2, O-O in hydrogen peroxide (OO) 209.5
Formed: N-O in C=C(C)CC(O)=NO 281.0, C-O in methanol (CO) 384.1
ΔH = 543.7 - 665.1 = -121.4 kJ/mol

C=CCC(C)=NC + hydrogen peroxide (OO) → CN=C(C)CO + vinyl alcohol (C=CO)
Broken: C-C in C=CCC(C)=NC 374.9, O-O in hydrogen peroxide (OO) 209.5
Formed: C-O in CN=C(C)CO 363.5, C-O in vinyl alcohol (C=CO) 458.8
ΔH = 584.4 - 822.3 = -237.9 kJ/mol

C=CCC(N)=NC + water (O) → vinyl alcohol (C=CO) + CN=C(C)N
Broken: C-C in C=CCC(N)=NC 392.7, O-H in water (O) 496.4
Formed: C-O in vinyl alcohol (C=CO) 458.8, C-H in CN=C(C)N 396.4
ΔH = 889.1 - 855.2 = 33.9 kJ/mol